Reaction thermochemistry, calculated (isolated molecules, 298.15 K, ±3 kJ/mol)

| reaction | type | heat of reaction (kJ/mol) | Gibbs energy of reaction (kJ/mol) |
| --- | --- | --- | --- |
| CC(=O)CC=CC(C)(C)C + bromine, BrBr → CC(=O)CC(Br)C(Br)C(C)(C)C | addition of bromine to the C=C bond | -113.0 | -61.0 |
| CC(=O)CC=CC(C)(C)C + water, O → CC(=O)CC(O)CC(C)(C)C | addition of water to the C=C bond | -49.2 | 0.6 |